Calculated bonds broken and formed (isolated molecules, 298.15 K, bond dissociation enthalpies in kJ/mol, machine-learned potential, ±2 kJ/mol)

O=C1CC(F)CCN1O + water (O) -> hydrogen peroxide (OO) + O=C1CC(F)CCN1: ΔH 135.6 kJ/mol
  broken: O-N in O=C1CC(F)CCN1O 301.1, O-H in water (O) 496.4
  formed: O-O in hydrogen peroxide (OO) 209.5, N-H in O=C1CC(F)CCN1 452.4

O=CCCc1ccncc1 + bromine (BrBr) -> Brc1ccncc1 + O=CCCBr: ΔH -11.8 kJ/mol
  broken: C-C in O=CCCc1ccncc1 428.3, Br-Br in bromine (BrBr) 192.5
  formed: C-Br in Brc1ccncc1 339.1, C-Br in O=CCCBr 293.5

CCC1CN(F)CCO1 + hydrogen chloride (Cl) -> CCC1CN(F)CC(Cl)O1 + hydrogen ([H][H]): ΔH 55.0 kJ/mol
  broken: C-H in CCC1CN(F)CCO1 407.2, Cl-H in hydrogen chloride (Cl) 431.1
  formed: C-Cl in CCC1CN(F)CC(Cl)O1 347.9, H-H in hydrogen ([H][H]) 435.4

O=C(C=CCCl)C[N+](=O)[O-] + methane (C) -> nitromethane (C[N+](=O)[O-]) + CC(=O)C=CCCl: ΔH -6.2 kJ/mol
  broken: N-C in O=C(C=CCCl)C[N+](=O)[O-] 209.7, C-H in methane (C) 438.0
  formed: N-C in nitromethane (C[N+](=O)[O-]) 253.2, C-H in CC(=O)C=CCCl 400.7

CC(=O)OC1CC(=O)N(C=O)C1 + chlorine (ClCl) -> CC(=O)OCl + O=CN1CC(Cl)CC1=O: ΔH 72.0 kJ/mol
  broken: O-C in CC(=O)OC1CC(=O)N(C=O)C1 368.1, Cl-Cl in chlorine (ClCl) 242.0
  formed: O-Cl in CC(=O)OCl 196.7, C-Cl in O=CN1CC(Cl)CC1=O 341.4

C=CCS(=O)(=O)NCC(=O)O + ammonia (N) -> hydroxylamine (NO) + C=CCS(=O)(=O)NCC=O: ΔH 262.8 kJ/mol
  broken: O-C in C=CCS(=O)(=O)NCC(=O)O 462.8, N-H in ammonia (N) 448.6
  formed: O-N in hydroxylamine (NO) 265.9, C-H in C=CCS(=O)(=O)NCC=O 382.7

C=NCCc1ccccc1 + chloromethane (CCl) -> C=NCC + chloromethylbenzene (ClCc1ccccc1): ΔH 0.9 kJ/mol
  broken: C-C in C=NCCc1ccccc1 277.0, C-Cl in chloromethane (CCl) 349.7
  formed: C-C in C=NCC 326.2, C-Cl in chloromethylbenzene (ClCc1ccccc1) 299.6